## Enthalpies of homolysis, computed (isolated molecules, 298.15 K, some bonds left out, ±2 kJ/mol)

### CS(=O)(=O)c1ccc(C=[N+]=[N-])o1

{"bond": "C-H", "radicals_formed": "CS(=O)(=O)c1[c]cc(C=[N+]=[N-])o1 + [H]", "enthalpy_of_homolysis_kj_per_mol": 509}
{"bond": "C-H", "radicals_formed": "CS(=O)(=O)c1c[c]c(C=[N+]=[N-])o1 + [H]", "enthalpy_of_homolysis_kj_per_mol": 506}
{"bond": "C-C", "radicals_formed": "CS(=O)(=O)c1cc[c]o1 + [CH]=[N+]=[N-]", "enthalpy_of_homolysis_kj_per_mol": 467}
{"bond": "C-H", "radicals_formed": "[CH2]S(=O)(=O)c1ccc(C=[N+]=[N-])o1 + [H]", "enthalpy_of_homolysis_kj_per_mol": 433}
{"bond": "C-H", "radicals_formed": "CS(=O)(=O)c1ccc([C]=[N+]=[N-])o1 + [H]", "enthalpy_of_homolysis_kj_per_mol": 380}
{"bond": "C-S", "radicals_formed": "C[S](=O)=O + [N-]=[N+]=Cc1cc[c]o1", "enthalpy_of_homolysis_kj_per_mol": 367}
{"bond": "C-S", "radicals_formed": "[CH3] + [N-]=[N+]=Cc1ccc([S](=O)=O)o1", "enthalpy_of_homolysis_kj_per_mol": 305}

### COC(=O)c1cocc1-c1ccccc1

{"bond": "C-C", "radicals_formed": "COC(=O)c1[c]coc1 + [c]1ccccc1", "enthalpy_of_homolysis_kj_per_mol": 521}
{"bond": "C-H", "radicals_formed": "COC(=O)c1co[c]c1-c1ccccc1 + [H]", "enthalpy_of_homolysis_kj_per_mol": 505}
{"bond": "C-H", "radicals_formed": "COC(=O)c1[c]occ1-c1ccccc1 + [H]", "enthalpy_of_homolysis_kj_per_mol": 504}
{"bond": "C-H", "radicals_formed": "COC(=O)c1cocc1-c1cc[c]cc1 + [H]", "enthalpy_of_homolysis_kj_per_mol": 472}
{"bond": "C-C", "radicals_formed": "CO[C]=O + [c]1cocc1-c1ccccc1", "enthalpy_of_homolysis_kj_per_mol": 472}
{"bond": "C-H", "radicals_formed": "COC(=O)c1cocc1-c1[c]cccc1 + [H]", "enthalpy_of_homolysis_kj_per_mol": 472}
{"bond": "C-H", "radicals_formed": "COC(=O)c1cocc1-c1c[c]ccc1 + [H]", "enthalpy_of_homolysis_kj_per_mol": 471}
{"bond": "C-O", "radicals_formed": "C[O] + O=[C]c1cocc1-c1ccccc1", "enthalpy_of_homolysis_kj_per_mol": 415}
{"bond": "C-H", "radicals_formed": "[CH2]OC(=O)c1cocc1-c1ccccc1 + [H]", "enthalpy_of_homolysis_kj_per_mol": 415}
{"bond": "C-O", "radicals_formed": "[CH3] + [O]C(=O)c1cocc1-c1ccccc1", "enthalpy_of_homolysis_kj_per_mol": 367}

### CS(=O)(=O)c1cc(O)ccc1C(=O)Nc1nnno1

{"bond": "C-H", "radicals_formed": "CS(=O)(=O)c1[c]c(O)ccc1C(=O)Nc1nnno1 + [H]", "enthalpy_of_homolysis_kj_per_mol": 485}
{"bond": "C-H", "radicals_formed": "CS(=O)(=O)c1cc(O)[c]cc1C(=O)Nc1nnno1 + [H]", "enthalpy_of_homolysis_kj_per_mol": 480}
{"bond": "C-H", "radicals_formed": "CS(=O)(=O)c1cc(O)c[c]c1C(=O)Nc1nnno1 + [H]", "enthalpy_of_homolysis_kj_per_mol": 477}
{"bond": "C-O", "radicals_formed": "CS(=O)(=O)c1c[c]ccc1C(=O)Nc1nnno1 + [OH]", "enthalpy_of_homolysis_kj_per_mol": 472}
{"bond": "N-H", "radicals_formed": "CS(=O)(=O)c1cc(O)ccc1C(=O)[N]c1nnno1 + [H]", "enthalpy_of_homolysis_kj_per_mol": 445}
{"bond": "C-H", "radicals_formed": "[CH2]S(=O)(=O)c1cc(O)ccc1C(=O)Nc1nnno1 + [H]", "enthalpy_of_homolysis_kj_per_mol": 437}
{"bond": "C-C", "radicals_formed": "CS(=O)(=O)c1[c]ccc(O)c1 + O=[C]Nc1nnno1", "enthalpy_of_homolysis_kj_per_mol": 431}
{"bond": "O-H", "radicals_formed": "CS(=O)(=O)c1cc([O])ccc1C(=O)Nc1nnno1 + [H]", "enthalpy_of_homolysis_kj_per_mol": 382}
{"bond": "C-N", "radicals_formed": "CS(=O)(=O)c1cc(O)ccc1[C]=O + [NH]c1nnno1", "enthalpy_of_homolysis_kj_per_mol": 371}
{"bond": "C-S", "radicals_formed": "C[S](=O)=O + O=C(Nc1nnno1)c1[c]cc(O)cc1", "enthalpy_of_homolysis_kj_per_mol": 327}
{"bond": "C-S", "radicals_formed": "[CH3] + O=C(Nc1nnno1)c1ccc(O)cc1[S](=O)=O", "enthalpy_of_homolysis_kj_per_mol": 313}

### O=NCCOC(F)(F)F

{"bond": "C-F", "radicals_formed": "O=NCCO[C](F)F + [F]", "enthalpy_of_homolysis_kj_per_mol": 537}
{"bond": "C-O", "radicals_formed": "[O]CCN=O + F[C](F)F", "enthalpy_of_homolysis_kj_per_mol": 441}
{"bond": "C-H", "radicals_formed": "O=NC[CH]OC(F)(F)F + [H]", "enthalpy_of_homolysis_kj_per_mol": 407}
{"bond": "C-O", "radicals_formed": "[CH2]CN=O + [O]C(F)(F)F", "enthalpy_of_homolysis_kj_per_mol": 402}
{"bond": "C-H", "radicals_formed": "O=N[CH]COC(F)(F)F + [H]", "enthalpy_of_homolysis_kj_per_mol": 298}
{"bond": "C-C", "radicals_formed": "[CH2]N=O + [CH2]OC(F)(F)F", "enthalpy_of_homolysis_kj_per_mol": 250}
{"bond": "C-N", "radicals_formed": "[N]=O + [CH2]COC(F)(F)F", "enthalpy_of_homolysis_kj_per_mol": 163}

### CSc1c[nH]c2cc(OC(C)=O)ccc12

{"bond": "C-H", "radicals_formed": "CSc1[c][nH]c2cc(OC(C)=O)ccc12 + [H]", "enthalpy_of_homolysis_kj_per_mol": 490}
{"bond": "C-H", "radicals_formed": "CSc1c[nH]c2cc(OC(C)=O)[c]cc12 + [H]", "enthalpy_of_homolysis_kj_per_mol": 481}
{"bond": "C-H", "radicals_formed": "CSc1c[nH]c2cc(OC(C)=O)c[c]c12 + [H]", "enthalpy_of_homolysis_kj_per_mol": 477}
{"bond": "C-H", "radicals_formed": "CSc1c[nH]c2[c]c(OC(C)=O)ccc12 + [H]", "enthalpy_of_homolysis_kj_per_mol": 476}
{"bond": "C-O", "radicals_formed": "CSc1c[nH]c2c[c]ccc12 + CC([O])=O", "enthalpy_of_homolysis_kj_per_mol": 418}
{"bond": "C-H", "radicals_formed": "[CH2]C(=O)Oc1ccc2c(SC)c[nH]c2c1 + [H]", "enthalpy_of_homolysis_kj_per_mol": 412}
{"bond": "C-H", "radicals_formed": "[CH2]Sc1c[nH]c2cc(OC(C)=O)ccc12 + [H]", "enthalpy_of_homolysis_kj_per_mol": 395}
{"bond": "C-S", "radicals_formed": "C[S] + CC(=O)Oc1ccc2[c]c[nH]c2c1", "enthalpy_of_homolysis_kj_per_mol": 394}
{"bond": "C-C", "radicals_formed": "CSc1c[nH]c2cc(O[C]=O)ccc12 + [CH3]", "enthalpy_of_homolysis_kj_per_mol": 389}
{"bond": "N-H", "radicals_formed": "CSC1=C[N]c2cc(OC(C)=O)ccc21 + [H]", "enthalpy_of_homolysis_kj_per_mol": 358}
{"bond": "C-O", "radicals_formed": "CSc1c[nH]c2cc([O])ccc12 + C[C]=O", "enthalpy_of_homolysis_kj_per_mol": 302}
{"bond": "C-S", "radicals_formed": "[CH3] + CC(=O)Oc1ccc2c([S])c[nH]c2c1", "enthalpy_of_homolysis_kj_per_mol": 258}

### CCC(C)P(C)C

{"bond": "C-H", "radicals_formed": "[CH2]CC(C)P(C)C + [H]", "enthalpy_of_homolysis_kj_per_mol": 424}
{"bond": "C-H", "radicals_formed": "[CH2]C(CC)P(C)C + [H]", "enthalpy_of_homolysis_kj_per_mol": 415}
{"bond": "C-H", "radicals_formed": "[CH2]P(C)C(C)CC + [H]", "enthalpy_of_homolysis_kj_per_mol": 406}
{"bond": "C-H", "radicals_formed": "C[CH]C(C)P(C)C + [H]", "enthalpy_of_homolysis_kj_per_mol": 406}
{"bond": "C-H", "radicals_formed": "CC[C](C)P(C)C + [H]", "enthalpy_of_homolysis_kj_per_mol": 392}
{"bond": "C-C", "radicals_formed": "[CH3] + [CH2]C(C)P(C)C", "enthalpy_of_homolysis_kj_per_mol": 365}
{"bond": "C-C", "radicals_formed": "CC[CH]P(C)C + [CH3]", "enthalpy_of_homolysis_kj_per_mol": 349}
{"bond": "C-C", "radicals_formed": "[CH2]C + C[CH]P(C)C", "enthalpy_of_homolysis_kj_per_mol": 345}
{"bond": "C-P", "radicals_formed": "CCC(C)[P]C + [CH3]", "enthalpy_of_homolysis_kj_per_mol": 309}
{"bond": "C-P", "radicals_formed": "C[CH]CC + C[P]C", "enthalpy_of_homolysis_kj_per_mol": 291}

### COc1cccnc1C(C)(C)C

{"bond": "C-H", "radicals_formed": "COc1c[c]cnc1C(C)(C)C + [H]", "enthalpy_of_homolysis_kj_per_mol": 472}
{"bond": "C-H", "radicals_formed": "COc1[c]ccnc1C(C)(C)C + [H]", "enthalpy_of_homolysis_kj_per_mol": 466}
{"bond": "C-H", "radicals_formed": "COc1cc[c]nc1C(C)(C)C + [H]", "enthalpy_of_homolysis_kj_per_mol": 451}
{"bond": "C-H", "radicals_formed": "[CH2]C(C)(C)c1ncccc1OC + [H]", "enthalpy_of_homolysis_kj_per_mol": 426}
{"bond": "C-O", "radicals_formed": "C[O] + CC(C)(C)c1[c]cccn1", "enthalpy_of_homolysis_kj_per_mol": 409}
{"bond": "C-H", "radicals_formed": "[CH2]Oc1cccnc1C(C)(C)C + [H]", "enthalpy_of_homolysis_kj_per_mol": 408}
{"bond": "C-C", "radicals_formed": "COc1[c]nccc1 + C[C](C)C", "enthalpy_of_homolysis_kj_per_mol": 384}
{"bond": "C-C", "radicals_formed": "COc1cccnc1[C](C)C + [CH3]", "enthalpy_of_homolysis_kj_per_mol": 320}
{"bond": "C-O", "radicals_formed": "[CH3] + CC(C)(C)c1ncccc1[O]", "enthalpy_of_homolysis_kj_per_mol": 264}

### COC(=O)C1(CN)Cc2c(CCO)ccnc21

{"bond": "C-H", "radicals_formed": "COC(=O)C1(CN)Cc2c(CCO)[c]cnc21 + [H]", "enthalpy_of_homolysis_kj_per_mol": 470}
{"bond": "C-H", "radicals_formed": "COC(=O)C1(CN)Cc2c(CCO)c[c]nc21 + [H]", "enthalpy_of_homolysis_kj_per_mol": 454}
{"bond": "O-H", "radicals_formed": "COC(=O)C1(CN)Cc2c(CC[O])ccnc21 + [H]", "enthalpy_of_homolysis_kj_per_mol": 443}
{"bond": "C-C", "radicals_formed": "COC(=O)C1(CN)Cc2[c]ccnc21 + [CH2]CO", "enthalpy_of_homolysis_kj_per_mol": 435}
{"bond": "C-O", "radicals_formed": "C[O] + NCC1([C]=O)Cc2c(CCO)ccnc21", "enthalpy_of_homolysis_kj_per_mol": 420}
{"bond": "C-H", "radicals_formed": "[CH2]OC(=O)C1(CN)Cc2c(CCO)ccnc21 + [H]", "enthalpy_of_homolysis_kj_per_mol": 417}
{"bond": "N-H", "radicals_formed": "COC(=O)C1(C[NH])Cc2c(CCO)ccnc21 + [H]", "enthalpy_of_homolysis_kj_per_mol": 413}
{"bond": "C-H", "radicals_formed": "COC(=O)C1(CN)Cc2c(C[CH]O)ccnc21 + [H]", "enthalpy_of_homolysis_kj_per_mol": 404}
{"bond": "C-O", "radicals_formed": "[CH2]Cc1ccnc2c1CC2(CN)C(=O)OC + [OH]", "enthalpy_of_homolysis_kj_per_mol": 399}
{"bond": "C-H", "radicals_formed": "COC(=O)C1(CN)[CH]c2c(CCO)ccnc21 + [H]", "enthalpy_of_homolysis_kj_per_mol": 391}
{"bond": "C-H", "radicals_formed": "COC(=O)C1([CH]N)Cc2c(CCO)ccnc21 + [H]", "enthalpy_of_homolysis_kj_per_mol": 386}
{"bond": "C-H", "radicals_formed": "COC(=O)C1(CN)Cc2c([CH]CO)ccnc21 + [H]", "enthalpy_of_homolysis_kj_per_mol": 377}
{"bond": "C-O", "radicals_formed": "[CH3] + NCC1(C([O])=O)Cc2c(CCO)ccnc21", "enthalpy_of_homolysis_kj_per_mol": 370}
{"bond": "C-N", "radicals_formed": "[CH2]C1(C(=O)OC)Cc2c(CCO)ccnc21 + [NH2]", "enthalpy_of_homolysis_kj_per_mol": 367}
{"bond": "C-C", "radicals_formed": "CO[C]=O + NC[C]1Cc2c(CCO)ccnc21", "enthalpy_of_homolysis_kj_per_mol": 361}
{"bond": "C-C", "radicals_formed": "[CH2]c1ccnc2c1CC2(CN)C(=O)OC + [CH2]O", "enthalpy_of_homolysis_kj_per_mol": 319}
{"bond": "C-C", "radicals_formed": "COC(=O)[C]1Cc2c(CCO)ccnc21 + [CH2]N", "enthalpy_of_homolysis_kj_per_mol": 314}